Computed positions (Å) and forces (meV/Å, ±9), a distorted molecule. Atoms in the order of the SMILES, hydrogens last

# N#CC[C@@H]1CC[C@H]1c1ccc(Cl)cc1

Energy above the relaxed shape: 5445 meV

26
positions, forces
N 3.383 2.323 -0.404 -309 -240 225
C 2.616 1.976 0.398 -808 175 1274
C 1.519 1.407 1.560 3542 1551 -8147
C 1.304 0.098 1.035 -3199 -3731 5590
C 2.343 -1.222 0.957 2050 6959 1976
C 1.419 -1.691 0.032 -2181 -1642 -7196
C 0.663 -0.302 -0.266 1077 -1752 1246
C -0.741 -0.145 -0.677 -1333 -2574 4029
C -1.088 0.675 -1.692 -3016 -910 1672
C -2.443 0.900 -1.826 -4259 -1299 -468
C -3.546 0.109 -1.090 7299 3014 -1902
Cl -5.076 0.416 -1.432 -3538 416 -656
C -3.049 -0.669 -0.085 -5766 -919 -246
C -1.801 -0.809 0.143 9207 -1096 1908
H 0.870 2.177 1.447 -3013 1601 -96
H 2.096 1.591 2.311 3008 93 5266
H 0.619 -0.183 1.981 517 -693 -1972
H 3.274 -0.673 0.605 -739 -1558 114
H 2.403 -1.593 1.931 585 -1070 1132
H 1.896 -2.145 -0.952 -1272 415 1953
H 0.619 -2.266 0.405 -416 -1387 559
H 1.224 0.241 -0.915 1853 1302 -2609
H -0.354 1.136 -2.207 1929 1635 -1903
H -2.875 1.520 -2.622 488 -39 347
H -3.724 -1.286 0.458 -690 -165 569
H -1.421 -1.510 1.084 -1018 1909 -2666